# Geometry and vibrations (calculated, isolated molecules, Å, at the energy minimum)

## C=CC[C@@H](N)C(=O)NCB(O)O, C6H13BN2O3

25
C=CC[C@@H](N)C(=O)NCB(O)O C6H13BN2O3
C -0.539 -0.012 -0.131
C -1.165 -1.112 -2.257
O -3.136 -0.642 -3.750
C 0.588 0.686 0.617
H -1.230 -2.113 -1.818
H 1.733 -1.106 0.863
H 0.618 -0.018 -1.739
H 3.229 0.573 1.987
N 1.552 1.274 -0.311
H -4.049 -0.348 -3.782
H 0.493 -0.847 2.096
O -3.412 -0.069 -1.487
H 1.205 0.060 4.219
H 2.874 0.842 4.361
H 1.186 2.134 -0.701
N -0.299 -0.283 -1.416
C 1.270 -0.357 1.511
H 0.106 1.422 1.267
O -1.576 -0.318 0.464
C 2.293 0.242 2.426
C 2.116 0.392 3.738
H -0.670 -1.220 -3.219
H -2.945 -0.140 -0.633
B -2.643 -0.561 -2.480
H 2.402 1.520 0.177

Frequencies (harmonic, cm-1): 36, 38, 54, 74, 98, 152, 166, 202, 254, 263, 272, 317, 378, 389, 440, 447, 542, 560, 617, 647, 668, 727, 750, 788, 848, 864, 879, 916, 948, 952, 979, 992, 1022, 1040, 1083, 1117, 1151, 1168, 1221, 1270, 1285, 1295, 1299, 1316, 1329, 1379, 1388, 1427, 1458, 1459, 1469, 1489, 1583, 1666, 1692, 1707, 3015, 3029, 3042, 3107, 3119, 3137, 3147, 3239, 3511, 3531, 3585, 3594, 3849
Zero-point energy: 547.1 kJ/mol
Entropy at 298.15 K (vibrations below 60 cm^-1 counted as 60): 483.0 J/(mol K)
Rotational constants (GHz): 2.587, 0.371, 0.347

## CO/N=C/C=C/Oc1ccccc1, C10H11NO2

24
CO/N=C/C=C/Oc1ccccc1 C10H11NO2
N 0.471 -2.865 2.297
H -0.519 -5.535 3.754
C -0.840 3.810 -2.712
C -0.964 2.039 -1.072
H -0.506 -0.538 -0.755
H 0.065 -4.041 4.531
C -1.571 3.059 -1.801
O -0.343 -3.979 2.501
C 0.384 1.775 -1.277
H 2.179 2.296 -2.308
C 1.131 2.523 -2.180
H -1.317 4.601 -3.270
C 0.514 3.540 -2.893
C 0.359 -0.277 -0.158
H 1.160 -4.993 3.500
H -1.528 1.480 -0.339
C 0.765 -0.998 0.892
C 0.066 -2.198 1.280
H 1.630 -0.695 1.465
H 1.092 4.122 -3.596
O 1.065 0.807 -0.578
H -0.803 -2.532 0.717
H -2.619 3.270 -1.642
C 0.130 -4.671 3.645

Frequencies (harmonic, cm-1): 28, 41, 69, 88, 123, 164, 188, 240, 263, 286, 334, 390, 420, 470, 510, 513, 591, 623, 643, 704, 770, 835, 839, 863, 912, 931, 939, 978, 983, 1001, 1018, 1044, 1099, 1105, 1162, 1174, 1185, 1190, 1192, 1219, 1257, 1281, 1325, 1342, 1355, 1384, 1468, 1490, 1492, 1518, 1530, 1636, 1641, 1651, 1712, 3039, 3115, 3119, 3155, 3165, 3187, 3194, 3204, 3206, 3211, 3216
Zero-point energy: 502.6 kJ/mol
Entropy at 298.15 K (vibrations below 60 cm^-1 counted as 60): 467.4 J/(mol K)
Rotational constants (GHz): 3.778, 0.228, 0.217

## CO/N=C/C=C\Oc1ccccc1, C10H11NO2

24
CO/N=C/C=C\Oc1ccccc1 C10H11NO2
H -0.302 1.176 2.350
H -3.564 0.561 -4.646
H -0.543 2.462 -1.512
H -0.689 -0.654 -1.828
C 0.752 0.096 3.885
H 0.776 2.003 0.488
O -1.957 -0.431 -3.797
O 0.764 -0.056 0.211
C 1.043 -0.289 1.537
H 2.963 -2.407 3.334
H 0.276 0.638 4.690
H 1.906 -1.154 5.193
C -2.696 -0.029 -4.938
N -1.535 0.710 -3.122
H -2.072 0.550 -5.617
C 0.393 1.209 -0.140
C 0.430 0.413 2.568
C 2.256 -1.617 3.123
C 1.951 -1.308 1.806
H 2.403 -1.838 0.980
C -0.862 0.388 -2.078
H -3.015 -0.949 -5.419
C 1.663 -0.913 4.168
C -0.340 1.439 -1.235

Frequencies (harmonic, cm-1): 25, 42, 64, 89, 137, 176, 180, 201, 257, 287, 397, 420, 457, 499, 510, 517, 583, 622, 703, 714, 769, 795, 841, 863, 913, 941, 944, 974, 982, 1001, 1017, 1040, 1056, 1099, 1109, 1171, 1184, 1187, 1190, 1218, 1245, 1284, 1324, 1331, 1354, 1442, 1468, 1490, 1492, 1517, 1530, 1625, 1641, 1650, 1704, 3039, 3115, 3150, 3154, 3184, 3187, 3194, 3204, 3210, 3216, 3220
Zero-point energy: 503.3 kJ/mol
Entropy at 298.15 K (vibrations below 60 cm^-1 counted as 60): 465.9 J/(mol K)
Rotational constants (GHz): 2.825, 0.257, 0.247

## CO/N=C\C=C/Oc1ccccc1, C10H11NO2

24
CO/N=C\C=C/Oc1ccccc1 C10H11NO2
H 1.448 0.100 -1.951
O 0.548 1.846 3.746
H -0.031 1.559 -0.905
C 0.771 2.019 5.136
O -0.695 -0.337 -0.394
H 0.442 2.214 1.394
C -0.481 -0.805 -1.671
H 1.724 -0.830 -4.225
C -1.463 -1.634 -2.198
H -2.055 -2.812 -3.881
H -0.393 -0.723 2.090
H -0.019 -2.291 -5.195
C 0.828 -1.051 -3.664
C -0.169 0.878 -0.076
H -0.142 1.826 5.698
C 0.097 1.214 1.193
C -0.148 -1.876 -4.207
N 0.138 0.530 3.539
C 0.673 -0.514 -2.388
H 1.560 1.355 5.484
C -0.069 0.288 2.293
H 1.073 3.055 5.260
H -2.345 -1.843 -1.610
C -1.291 -2.169 -3.467

Frequencies (harmonic, cm-1): 24, 46, 53, 83, 116, 164, 176, 195, 271, 362, 380, 420, 438, 494, 531, 602, 622, 650, 704, 756, 769, 804, 840, 863, 889, 914, 915, 960, 982, 1001, 1017, 1040, 1053, 1099, 1107, 1171, 1179, 1186, 1188, 1227, 1251, 1282, 1324, 1329, 1353, 1425, 1470, 1490, 1492, 1517, 1530, 1633, 1641, 1651, 1697, 3040, 3118, 3153, 3179, 3187, 3194, 3202, 3204, 3210, 3216, 3244
Zero-point energy: 504.4 kJ/mol
Entropy at 298.15 K (vibrations below 60 cm^-1 counted as 60): 465.6 J/(mol K)
Rotational constants (GHz): 3.611, 0.258, 0.247

## Nc1ccc(CO[N+](=O)[O-])cc1, C7H8N2O3

20
Nc1ccc(CO[N+](=O)[O-])cc1 C7H8N2O3
O -4.072 -0.634 -0.819
C 0.087 1.342 -0.123
C 0.561 -0.996 -0.345
C 1.355 -0.946 0.792
O -2.315 -1.868 -1.159
N 2.355 0.321 2.599
H -0.406 2.239 -0.475
C 0.871 1.400 1.017
O -2.346 0.284 -1.756
C -0.082 0.145 -0.819
H -0.800 -0.821 -2.605
C -0.934 0.101 -2.046
N -2.953 -0.844 -1.193
H 2.492 -0.554 3.076
H 2.144 1.066 3.240
H 1.853 -1.840 1.144
C 1.515 0.252 1.490
H -0.747 0.952 -2.697
H 0.431 -1.935 -0.864
H 0.995 2.337 1.544

Frequencies (harmonic, cm-1): 33, 50, 85, 125, 208, 267, 298, 355, 384, 413, 416, 490, 538, 602, 623, 650, 674, 735, 774, 788, 830, 848, 860, 876, 949, 971, 974, 1016, 1035, 1097, 1146, 1200, 1251, 1277, 1311, 1318, 1350, 1360, 1395, 1476, 1486, 1563, 1635, 1658, 1676, 1697, 3090, 3150, 3171, 3176, 3187, 3195, 3574, 3678
Zero-point energy: 400.7 kJ/mol
Entropy at 298.15 K (vibrations below 60 cm^-1 counted as 60): 426.7 J/(mol K)
Rotational constants (GHz): 2.200, 0.493, 0.473

## C=C[C@@H](N/C=C\N)c1ccc(OC)cc1, C12H16N2O

31
C=C[C@@H](N/C=C\N)c1ccc(OC)cc1 C12H16N2O
H 3.435 2.593 -0.608
H 4.975 2.104 -0.924
H -0.119 0.349 -2.383
H -0.654 -2.872 3.874
C -0.570 -0.120 -0.359
N 4.011 1.999 -1.190
H 1.967 -0.700 -1.144
H -1.999 -1.754 4.212
H -2.260 -3.510 4.287
H -1.070 2.620 -0.549
C -1.493 -1.108 -0.711
C -0.669 -0.907 1.932
C -1.999 -1.982 0.234
C -0.079 0.856 -1.409
C -1.587 -1.885 1.564
H 4.338 -0.105 -1.227
C 2.282 0.332 -1.159
H -2.312 3.275 -2.557
C -1.730 -2.716 3.772
C -0.986 2.052 -1.468
H 1.509 2.108 -1.692
H -0.330 -0.815 2.953
C 3.579 0.658 -1.169
H -1.580 1.848 -3.477
O -2.132 -2.792 2.420
N 1.273 1.317 -1.104
H -2.709 -2.751 -0.034
H 0.557 0.717 1.248
H -1.819 -1.190 -1.740
C -0.168 -0.033 0.966
C -1.660 2.414 -2.558

Frequencies (harmonic, cm-1): 16, 29, 50, 71, 92, 104, 142, 174, 182, 224, 265, 271, 310, 358, 374, 380, 423, 446, 506, 521, 546, 568, 641, 645, 654, 718, 732, 752, 786, 822, 830, 842, 858, 882, 942, 954, 968, 979, 1016, 1030, 1048, 1081, 1090, 1123, 1153, 1168, 1183, 1189, 1213, 1224, 1242, 1285, 1300, 1306, 1313, 1324, 1334, 1369, 1404, 1452, 1459, 1479, 1491, 1506, 1518, 1553, 1632, 1659, 1663, 1690, 1730, 2964, 3020, 3088, 3142, 3156, 3158, 3171, 3194, 3205, 3210, 3218, 3231, 3236, 3508, 3521, 3640
Zero-point energy: 687.5 kJ/mol
Entropy at 298.15 K (vibrations below 60 cm^-1 counted as 60): 522.4 J/(mol K)
Rotational constants (GHz): 0.899, 0.313, 0.253